Proton affinities of NCC(=O)Nc1cccc(Cc2ccccc2)c1 (calculated, gas phase, 298.15 K, from a machine-learned potential, ±0.7 kcal/mol):

ion formed,atom,proton affinity (kcal/mol)
[NH3+]CC(=O)Nc1cccc(Cc2ccccc2)c1,N,225.6
NCC(=[OH+])Nc1cccc(Cc2ccccc2)c1,O,223.9